## Computed conformers of CO[C@H]1[C@H](C)[C@H](CCO)[C@@H](OC(=O)c2cnncn2)N1[C@H](O)C#N (isolated molecules, atoms numbered as in the SMILES, hydrogens last, ±0.1 kcal/mol)

conformer	shape	relative energy (kcal/mol)
1	C1-O2-C3-C4 74°; C4-C6-C7-C8 -72°; C6-C7-C8-O9 69°; C7-C8-O9-H38 179°; C6-C10-O11-C12 -85°; hydrogen bond O22-H···O2 2.20 Å	0.00
2	C1-O2-C3-C4 79°; C4-C6-C7-C8 -65°; C6-C7-C8-O9 173°; C7-C8-O9-H38 174°; C6-C10-O11-C12 -165°; hydrogen bond O22-H···O13 1.92 Å	0.81
3	C1-O2-C3-C4 86°; C4-C6-C7-C8 80°; C6-C7-C8-O9 -61°; C7-C8-O9-H38 -179°; C6-C10-O11-C12 -83°	2.10
4	C1-O2-C3-C4 -39°; C4-C6-C7-C8 -59°; C6-C7-C8-O9 -70°; C7-C8-O9-H38 80°; C6-C10-O11-C12 -86°; hydrogen bond O9-H···N20 2.12 Å; hydrogen bond O22-H···O2 2.30 Å	2.54
5	C1-O2-C3-C4 86°; C4-C6-C7-C8 179°; C6-C7-C8-O9 -53°; C7-C8-O9-H38 173°; C6-C10-O11-C12 -107°	3.05